Calculated positions (Å) and forces (meV/Å, ±9), distorted molecules. Atoms in the order of the SMILES, hydrogens last

**C[Si](C)(C)C=O**

Energy above the relaxed shape: 6450 meV

atom x y z Fx Fy Fz
C1 -0.208 -0.616 1.854 -10225 17126 -6154
Si2 -0.049 0.062 -0.008 2199 1706 2775
C3 -0.941 1.575 -0.655 -4565 -2606 1476
C4 -0.035 -1.275 -1.075 -1184 -8218 -6045
C5 1.738 0.716 -0.216 6092 -6915 2380
O6 3.023 -0.027 0.006 -6947 3066 -1070
H7 -0.200 0.385 2.460 628 -2154 -526
H8 0.233 -1.297 2.102 9282 -13070 4908
H9 -1.274 -0.801 1.841 -474 -551 284
H10 -0.747 2.397 -0.024 74 1123 635
H11 -2.230 1.288 -0.518 3703 1097 -553
H12 -0.757 1.801 -1.676 163 9 -789
H13 -1.218 -1.880 -1.273 3272 2000 728
H14 0.626 -2.311 -0.800 -1637 3111 -182
H15 0.337 -1.167 -2.256 -1037 274 3108
H16 2.080 1.635 -0.397 660 3999 -977

**OB(O)[C@@H](Br)CCOc1ccccc1**

Energy above the relaxed shape: 1878 meV

atom x y z Fx Fy Fz
O1 -1.504 1.540 -2.467 2950 4528 -1134
B2 -0.651 0.505 -2.488 -4984 -2453 1354
O3 0.604 0.514 -2.726 2771 1739 -792
C4 -1.601 -0.822 -2.234 949 -312 218
Br5 -0.449 -2.460 -2.370 -290 253 50
C6 -2.400 -0.835 -0.945 -535 473 1669
C7 -1.537 -0.766 0.318 1867 -4476 -645
O8 -0.556 0.177 0.140 292 1356 -1054
C9 0.518 0.262 0.954 -2389 -1509 1336
C10 1.430 1.174 0.693 5173 4156 -2333
C11 2.622 1.399 1.517 -3060 -3727 879
C12 2.692 0.508 2.678 392 3937 -3020
C13 1.618 -0.265 2.972 2443 -1369 2745
C14 0.607 -0.438 2.140 -3279 -1638 -765
H15 -0.859 2.372 -2.678 -2654 -2430 779
H16 0.978 -0.340 -2.690 793 -1524 42
H17 -2.312 -0.939 -3.034 -37 -51 -488
H18 -3.116 -1.686 -0.801 746 563 -494
H19 -3.006 0.085 -0.903 44 -204 -493
H20 -0.991 -1.828 0.431 -946 1791 -450
H21 -2.020 -0.731 1.263 -1058 789 674
H22 1.415 1.716 -0.319 -289 -714 1700
H23 3.407 2.040 1.207 397 495 -98
H24 3.498 0.660 3.329 993 -202 918
H25 1.732 -0.871 3.881 -507 216 -351
H26 -0.174 -1.146 2.430 217 312 -246

**CS(=O)(=O)[C@@H](F)Cl**

Energy above the relaxed shape: 180 meV

atom x y z Fx Fy Fz
C1 0.441 0.464 1.283 967 942 -708
S2 -0.387 -0.669 0.252 324 -3088 401
O3 0.320 -1.966 0.247 -1154 2485 -69
O4 -1.790 -0.626 0.569 474 88 -305
C5 -0.219 0.035 -1.417 -576 -2014 -369
F6 -0.808 1.209 -1.409 -510 1604 -129
Cl7 1.446 0.145 -1.896 251 56 -169
H8 0.333 0.118 2.290 -144 -328 504
H9 -0.034 1.454 1.173 321 -466 -7
H10 1.514 0.463 0.994 -741 166 239
H11 -0.797 -0.665 -2.086 785 555 610

**CC(C)(C)CN**

Energy above the relaxed shape: 4459 meV

atom x y z Fx Fy Fz
C1 -0.210 -1.469 0.712 -6753 5895 -7439
C2 0.178 0.032 0.120 -1965 -1075 7483
C3 -1.085 0.961 0.552 6839 406 2896
C4 1.383 0.431 1.201 394 3111 -8537
C5 0.565 0.176 -1.274 -3036 -8898 -523
N6 -0.540 -0.200 -2.341 1068 -1050 1904
H7 -1.322 -1.736 0.105 3019 408 1671
H8 -0.458 -1.427 1.641 -805 24 5769
H9 0.446 -2.022 0.325 5161 -5162 -2037
H10 -1.251 0.996 1.663 -222 -312 -1448
H11 -1.748 0.711 -0.092 -5403 -1736 -3206
H12 -0.693 1.881 0.193 -99 1561 243
H13 2.205 -0.161 0.820 449 -338 1055
H14 1.679 1.561 0.795 -561 -2502 1494
H15 1.095 0.456 2.157 -851 -329 3486
H16 1.434 -0.465 -1.431 9 265 -564
H17 0.699 1.072 -1.438 2141 8891 -1800
H18 -1.371 0.388 -2.206 557 -229 133
H19 -0.829 -1.161 -2.049 57 1072 -584

**O=P(O)(O)O/C=C/c1cccs1**

Energy above the relaxed shape: 821 meV

atom x y z Fx Fy Fz
O1 -1.020 3.437 0.993 191 -989 -5460
P2 -0.968 3.146 -0.579 -270 1611 10152
O3 -2.112 3.809 -1.314 -1435 735 -1948
O4 0.328 3.652 -1.182 1696 418 -1786
O5 -1.066 1.649 -0.854 -155 -1703 -1272
C6 -0.437 0.692 -0.076 154 -136 175
C7 -0.206 -0.517 -0.586 -55 62 -72
C8 0.398 -1.618 0.141 -3 29 53
C9 0.642 -2.874 -0.353 -7 -15 -42
C10 1.238 -3.743 0.599 9 -40 -14
C11 1.438 -3.134 1.803 -19 44 -16
S12 0.905 -1.505 1.786 -3 1 -1
H13 -2.961 3.796 -0.865 166 -59 125
H14 0.757 4.372 -0.713 -222 -90 139
H15 -0.206 1.000 0.935 -70 134 -56
H16 -0.493 -0.712 -1.612 15 -13 2
H17 0.398 -3.157 -1.366 3 1 11
H18 1.505 -4.770 0.401 -5 17 -2
H19 1.867 -3.550 2.698 11 -5 14

**CC(=O)CC[C@@H](N)c1ccco1**

Energy above the relaxed shape: 1090 meV

atom x y z Fx Fy Fz
C1 -2.730 0.450 -1.404 24 12 22
C2 -1.902 -0.658 -0.806 -11 -17 19
O3 -2.331 -1.372 0.076 13 20 -15
C4 -0.509 -0.826 -1.371 -16 10 -5
C5 0.419 -1.671 -0.514 -11 11 16
C6 0.635 -1.114 0.897 0 -12 -16
N7 1.701 -1.884 1.536 28 -5 -34
C8 0.871 0.360 0.870 -79 22 63
C9 0.190 1.423 1.369 51 -57 -41
C10 0.910 2.596 0.965 46 263 -13
C11 1.971 2.154 0.252 3522 1872 -2154
O12 1.966 0.793 0.178 264 221 -154
H13 -2.693 0.412 -2.492 0 3 -22
H14 -2.303 1.407 -1.099 -9 -14 -6
H15 -3.756 0.380 -1.057 -10 -2 2
H16 -0.088 0.167 -1.551 3 -5 1
H17 -0.627 -1.280 -2.360 1 -7 0
H18 0.031 -2.683 -0.413 3 -1 0
H19 1.388 -1.739 -1.011 14 -2 -7
H20 -0.278 -1.271 1.469 1 9 -5
H21 2.583 -1.686 1.077 -16 -9 12
H22 1.807 -1.595 2.500 3 9 21
H23 -0.714 1.371 1.952 1 19 2
H24 0.671 3.622 1.181 8 -1 -2
H25 3.032 2.797 -0.389 -3830 -2336 2318